**Reaction energies, calculated (isolated molecules, 298.15 K, ±0.03 eV)**

| reaction | type | heat of reaction (eV) | ΔG (eV) |
| --- | --- | --- | --- |
| NCc1nccc(Br)n1 + ClCl (chlorine) ⇌ NCc1ncc(Cl)c(Br)n1 + Cl (hydrogen chloride) | chlorination of the aromatic ring | -1.120 | -1.094 |